Proton affinities (calculated, gas phase, 298.15 K, ±2 kJ/mol)

O=C(O)CCc1ccc([N+](=O)[O-])cc1

ion formed,atom,proton affinity (kJ/mol)
O=[N+]([O-])c1ccc(CCC(O)=[OH+])cc1,O,803.0

O=CCC(Cl)C(=O)O

ion formed,atom,proton affinity (kJ/mol)
O=CCC(Cl)C(O)=[OH+],O,828.9

C#CC(C)C=O

ion formed,atom,proton affinity (kJ/mol)
C#CC(C)C=[OH+],O,794.3

C#CC(C=O)CC(=O)O

ion formed,atom,proton affinity (kJ/mol)
C#CC(C=O)CC(O)=[OH+],O,841.8

C#CC(C=O)CC(C)(C)C

ion formed,atom,proton affinity (kJ/mol)
C#CC(C=[OH+])CC(C)(C)C,O,815.0

C#CC(C=O)CCC=C

ion formed,atom,proton affinity (kJ/mol)
C#CC(C=[OH+])CCC=C,O,813.9

C#CCC(C=O)Cc1ccc(C(F)(F)F)cc1

ion formed,atom,proton affinity (kJ/mol)
C#CCC(C=[OH+])Cc1ccc(C(F)(F)F)cc1,O,786.1

C#CCC(C=O)OC

ion formed,atom,proton affinity (kJ/mol)
C#CCC(C=O)[OH+]C,O,818.5
C#CCC(C=[OH+])OC,O,818.4

C#CCC(C=O)c1ccc(F)cc1

ion formed,atom,proton affinity (kJ/mol)
C#CCC(C=[OH+])c1ccc(F)cc1,O,806.3

C#CCC(C=O)c1ccc(OC)cc1

ion formed,atom,proton affinity (kJ/mol)
C#CCC(C=[OH+])c1ccc(OC)cc1,O,835.0
C#CCC(C=O)c1ccc([OH+]C)cc1,O,782.6

C#CCCC(C=O)C(=O)O

ion formed,atom,proton affinity (kJ/mol)
C#CCCC(C=[OH+])C(=O)O,O,845.2
C#CCCC(C=O)C(O)=[OH+],O,841.5

C=C(C)C(C=O)CC(F)F

ion formed,atom,proton affinity (kJ/mol)
C=C(C)C(C=[OH+])CC(F)F,O,804.9